Calculated bond lengths and angles (gas phase, atoms numbered as in the SMILES, hydrogens last)

**Cc1ccc(CN(C=O)CC2CCC2)cc1**

bond: length (Å)
- C1-C2: 1.503
- C2:C3: 1.396
- C3:C4: 1.388
- C4:C5: 1.395
- C5-C6: 1.508
- C6-N7: 1.455
- N7-C8: 1.354
- C8=O9: 1.217
- N7-C10: 1.451
- C10-C11: 1.515
- C11-C12: 1.546
- C12-C13: 1.545
- C13-C14: 1.545
- C5:C15: 1.391
- C15:C16: 1.392
- C16:C2: 1.393
- C14-C11: 1.544
- C1-H17: 1.091
- C1-H18: 1.089
- C1-H19: 1.089
- C3-H20: 1.083
- C4-H21: 1.083
- C6-H22: 1.091
- C6-H23: 1.089
- C8-H24: 1.100
- C10-H25: 1.093
- C10-H26: 1.094
- C11-H27: 1.090
- C12-H28: 1.088
- C12-H29: 1.091
- C13-H30: 1.087
- C13-H31: 1.088
- C14-H32: 1.087
- C14-H33: 1.092
- C15-H34: 1.083
- C16-H35: 1.083

angle: value (degrees)
- C1-C2-C3: 120.9
- C1-C2-C16: 121.0
- C3-C2-C16: 118.1
- C2-C3-C4: 121.2
- C3-C4-C5: 120.3
- C4-C5-C6: 120.3
- C4-C5-C15: 118.7
- C6-C5-C15: 121.0
- C5-C6-N7: 114.0
- C6-N7-C8: 119.3
- C6-N7-C10: 119.8
- C8-N7-C10: 120.9
- N7-C8-O9: 125.3
- N7-C10-C11: 113.8

**Cc1ccc(CN(C=O)CP(C)C)cc1**

bond: length (Å)
- C1-C2: 1.502
- C2:C3: 1.391
- C3:C4: 1.393
- C4:C5: 1.389
- C5-C6: 1.508
- C6-N7: 1.451
- N7-C8: 1.355
- C8=O9: 1.216
- N7-C10: 1.450
- C10-P11: 1.856
- P11-C12: 1.836
- P11-C13: 1.834
- C5:C14: 1.395
- C14:C15: 1.387
- C15:C2: 1.398
- C1-H16: 1.089
- C1-H17: 1.090
- C1-H18: 1.088
- C3-H19: 1.082
- C4-H20: 1.083
- C6-H21: 1.092
- C6-H22: 1.091
- C8-H23: 1.101
- C10-H24: 1.090
- C10-H25: 1.093
- C12-H26: 1.089
- C12-H27: 1.089
- C12-H28: 1.091
- C13-H29: 1.089
- C13-H30: 1.090
- C13-H31: 1.090
- C14-H32: 1.083
- C15-H33: 1.083

angle: value (degrees)
- C1-C2-C3: 121.2
- C1-C2-C15: 120.6
- C3-C2-C15: 118.2
- C2-C3-C4: 120.9
- C3-C4-C5: 120.7
- C4-C5-C6: 120.9
- C4-C5-C14: 118.7
- C6-C5-C14: 120.5
- C5-C6-N7: 112.5
- C6-N7-C8: 121.7
- C6-N7-C10: 118.2
- C8-N7-C10: 120.1
- N7-C8-O9: 125.3
- N7-C10-P11: 112.1

**Cc1ccc(CN(C=O)CS)cc1**

bond: length (Å)
- C1-C2: 1.502
- C2:C3: 1.397
- C3:C4: 1.387
- C4:C5: 1.395
- C5-C6: 1.507
- C6-N7: 1.452
- N7-C8: 1.359
- C8=O9: 1.215
- N7-C10: 1.439
- C10-S11: 1.821
- C5:C12: 1.390
- C12:C13: 1.393
- C13:C2: 1.392
- C1-H14: 1.091
- C1-H15: 1.088
- C1-H16: 1.089
- C3-H17: 1.083
- C4-H18: 1.083
- C6-H19: 1.093
- C6-H20: 1.091
- C8-H21: 1.100
- C10-H22: 1.087
- C10-H23: 1.084
- S11-H24: 1.338
- C12-H25: 1.083
- C13-H26: 1.082

angle: value (degrees)
- C1-C2-C3: 120.7
- C1-C2-C13: 121.1
- C3-C2-C13: 118.2
- C2-C3-C4: 121.0
- C3-C4-C5: 120.5
- C4-C5-C6: 120.6
- C4-C5-C12: 118.7
- C6-C5-C12: 120.7
- C5-C6-N7: 112.3
- C6-N7-C8: 121.3
- C6-N7-C10: 118.3
- C8-N7-C10: 118.1
- N7-C8-O9: 124.5
- N7-C10-S11: 113.8

**N#CCCN(C=O)CC#N**

bond: length (Å)
- N1#C2: 1.156
- C2-C3: 1.462
- C3-C4: 1.530
- C4-N5: 1.452
- N5-C6: 1.360
- C6=O7: 1.212
- N5-C8: 1.444
- C8-C9: 1.472
- C9#N10: 1.156
- C3-H11: 1.089
- C3-H12: 1.089
- C4-H13: 1.088
- C4-H14: 1.089
- C6-H15: 1.099
- C8-H16: 1.089
- C8-H17: 1.090

angle: value (degrees)
- N1-C2-C3: 175.9
- C2-C3-C4: 110.5
- C3-C4-N5: 111.8
- C4-N5-C6: 118.5
- C4-N5-C8: 120.0
- C6-N5-C8: 121.4
- N5-C6-O7: 123.5
- N5-C8-C9: 111.7
- C8-C9-N10: 178.2

**N#CCCN(C=O)CCCO**

bond: length (Å)
- N1#C2: 1.156
- C2-C3: 1.460
- C3-C4: 1.533
- C4-N5: 1.451
- N5-C6: 1.355
- C6=O7: 1.218
- N5-C8: 1.458
- C8-C9: 1.521
- C9-C10: 1.522
- C10-O11: 1.411
- C3-H12: 1.088
- C3-H13: 1.090
- C4-H14: 1.090
- C4-H15: 1.088
- C6-H16: 1.099
- C8-H17: 1.091
- C8-H18: 1.092
- C9-H19: 1.091
- C9-H20: 1.091
- C10-H21: 1.091
- C10-H22: 1.094
- O11-H23: 0.963

angle: value (degrees)
- N1-C2-C3: 178.0
- C2-C3-C4: 112.5
- C3-C4-N5: 113.3
- C4-N5-C6: 117.4
- C4-N5-C8: 119.9
- C6-N5-C8: 121.5
- N5-C6-O7: 124.0
- N5-C8-C9: 113.5
- C8-C9-C10: 112.6
- C9-C10-O11: 112.2

**N#CCCN(C=O)CCCl**

bond: length (Å)
- N1#C2: 1.156
- C2-C3: 1.462
- C3-C4: 1.531
- C4-N5: 1.449
- N5-C6: 1.358
- C6=O7: 1.216
- N5-C8: 1.446
- C8-C9: 1.517
- C9-Cl10: 1.781
- C3-H11: 1.089
- C3-H12: 1.089
- C4-H13: 1.089
- C4-H14: 1.088
- C6-H15: 1.098
- C8-H16: 1.092
- C8-H17: 1.089
- C9-H18: 1.087
- C9-H19: 1.086

angle: value (degrees)
- N1-C2-C3: 176.6
- C2-C3-C4: 110.8
- C3-C4-N5: 111.8
- C4-N5-C6: 117.7
- C4-N5-C8: 120.5
- C6-N5-C8: 121.7
- N5-C6-O7: 123.6
- N5-C8-C9: 113.5
- C8-C9-Cl10: 111.0